## Bond lengths and angles of CN(CCO)c1cc(NS(=O)(=O)c2ccc(O)cc2S)ccc1F (calculated, gas phase, atoms numbered as in the SMILES, hydrogens last)

bond: length (Å)
- C1-N2: 1.462
- N2-C3: 1.459
- C3-C4: 1.517
- C4-O5: 1.413
- N2-C6: 1.411
- C6:C7: 1.395
- C7:C8: 1.393
- C8-N9: 1.426
- N9-S10: 1.650
- S10=O11: 1.424
- S10=O12: 1.430
- S10-C13: 1.760
- C13:C14: 1.395
- C14:C15: 1.383
- C15:C16: 1.391
- C16-O17: 1.355
- C16:C18: 1.391
- C18:C19: 1.393
- C19-S20: 1.767
- C8:C21: 1.388
- C21:C22: 1.391
- C22:C23: 1.377
- C23-F24: 1.345
- C23:C6: 1.401
- C19:C13: 1.402

angle: value (degrees)
- C1-N2-C3: 112.2
- C1-N2-C6: 113.5
- C3-N2-C6: 116.4
- N2-C3-C4: 110.4
- C3-C4-O5: 110.6
- N2-C6-C7: 123.8
- N2-C6-C23: 119.3
- C7-C6-C23: 116.8
- C6-C7-C8: 120.9
- C7-C8-N9: 119.5
- C7-C8-C21: 120.9
- N9-C8-C21: 119.6
- C8-N9-S10: 118.8
- N9-S10-O11: 108.0